**Computed reaction enthalpies from bond strengths (isolated molecules, 298.15 K, bond dissociation enthalpies in kcal/mol, from a machine-learned potential, ±0.5 kcal/mol)**

CC(=O)C(C)CF + [H][H] (hydrogen) -> CCC(C)=O (2-butanone) + CF (fluoromethane): ΔH -6.7 kcal/mol
  broken: C-C in CC(=O)C(C)CF 81.6, H-H in [H][H] (hydrogen) 104.1
  formed: C-H in CCC(C)=O (2-butanone) 91.4, C-H in CF (fluoromethane) 101.0

CC(=O)C(C)CS + CCl (chloromethane) -> C (methane) + CC(=O)C(C)C(S)Cl: ΔH -3.0 kcal/mol
  broken: H-C in CC(=O)C(C)CS 93.8, C-Cl in CCl (chloromethane) 83.6
  formed: H-C in C (methane) 104.7, C-Cl in CC(=O)C(C)C(S)Cl 75.7